**Computed reaction energies (isolated molecules, 298.15 K, ±0.6 kcal/mol)**

reaction,type,reaction enthalpy (kcal/mol)
C#CCc1ccc(C#CC)s1 + [H][H] -> C=CCc1ccc(C#CC)s1,hydrogenation of the C#C bond to C=C,-41.9
C#CCc1ccc(C#CC)s1 + ClCl -> C#CCc1sc(C#CC)cc1Cl + Cl,chlorination of the aromatic ring,-28.0
FC(F)CC(=S)S + ClCl -> FC(F)(Cl)CC(=S)S + Cl,chlorination of a saturated carbon,-27.8
FC(F)CC(=S)S + C -> CCC(=S)S + FCF,exchange of groups with methane,7.0